Conformers (calculated, isolated molecules, atoms numbered as in the SMILES, hydrogens last, ±0.4 kJ/mol)

**CCC[P@@H]Oc1ccccc1**

| conformer | shape | ΔE (kJ/mol) |
| --- | --- | --- |
| 1 | C1-C2-C3-P4 179°; C2-C3-P4-O5 -52°; C3-P4-O5-C6 -173°; P4-O5-C6-C7 -24° | 0.0 |
| 2 | C1-C2-C3-P4 177°; C2-C3-P4-O5 -45°; C3-P4-O5-C6 -94°; P4-O5-C6-C7 -168° | 0.6 |
| 3 | C1-C2-C3-P4 -69°; C2-C3-P4-O5 82°; C3-P4-O5-C6 46°; P4-O5-C6-C7 32° | 0.6 |
| 4 | C1-C2-C3-P4 -179°; C2-C3-P4-O5 76°; C3-P4-O5-C6 -166°; P4-O5-C6-C7 155° | 0.7 |
| 5 | C1-C2-C3-P4 -178°; C2-C3-P4-O5 76°; C3-P4-O5-C6 -109°; P4-O5-C6-C7 174° | 2.2 |

**N[C@@H](C(=O)NCc1ccc(Cl)cc1)C(F)F**

| conformer | shape | ΔE (kJ/mol) |
| --- | --- | --- |
| 1 | H17-N1-C2-C3 -83°; N1-C2-C3-O4 166°; C2-C3-N5-C6 178°; C3-N5-C6-C7 -93°; N5-C6-C7-C8 68°; hydrogen bond N5-H···N1 2.16 Å | 0.0 |
| 2 | H17-N1-C2-C3 -82°; N1-C2-C3-O4 168°; C2-C3-N5-C6 -176°; C3-N5-C6-C7 91°; N5-C6-C7-C8 109° | 0.0 |
| 3 | H17-N1-C2-C3 -83°; N1-C2-C3-O4 170°; C2-C3-N5-C6 -174°; C3-N5-C6-C7 91°; N5-C6-C7-C8 -74° | 0.0 |

**C#CCCOCOCOC(F)(F)F**

| conformer | shape | ΔE (kJ/mol) |
| --- | --- | --- |
| 1 | C2-C3-C4-O5 179°; C3-C4-O5-C6 -177°; C4-O5-C6-O7 -70°; O5-C6-O7-C8 -67°; C6-O7-C8-O9 -71° | 0.0 |
| 2 | C2-C3-C4-O5 -66°; C3-C4-O5-C6 171°; C4-O5-C6-O7 69°; O5-C6-O7-C8 69°; C6-O7-C8-O9 72° | 3.0 |
| 3 | C2-C3-C4-O5 68°; C3-C4-O5-C6 -165°; C4-O5-C6-O7 -67°; O5-C6-O7-C8 -66°; C6-O7-C8-O9 -75° | 6.1 |
| 4 | C2-C3-C4-O5 179°; C3-C4-O5-C6 89°; C4-O5-C6-O7 73°; O5-C6-O7-C8 66°; C6-O7-C8-O9 76° | 6.5 |
| 5 | C2-C3-C4-O5 180°; C3-C4-O5-C6 180°; C4-O5-C6-O7 -175°; O5-C6-O7-C8 66°; C6-O7-C8-O9 69° | 10.5 |

**CNc1ccccc1C(=O)Nc1ccnnc1[N+](=O)[O-]**

| conformer | shape | ΔE (kJ/mol) |
| --- | --- | --- |
| 1 | C1-N2-C3-C4 -3°; C7-C8-C9-O10 163°; C8-C9-N11-C12 176°; C9-N11-C12-C13 -13°; N16-C17-N18-O19 -152°; hydrogen bond N2-H···O10 1.88 Å; hydrogen bond N11-H···O19 1.88 Å | 0.0 |
| 2 | C1-N2-C3-C4 2°; C7-C8-C9-O10 23°; C8-C9-N11-C12 176°; C9-N11-C12-C13 6°; N16-C17-N18-O19 137°; hydrogen bond N11-H···O19 2.06 Å | 14.8 |
| 3 | C1-N2-C3-C4 -4°; C7-C8-C9-O10 28°; C8-C9-N11-C12 176°; C9-N11-C12-C13 -7°; N16-C17-N18-O19 -142°; hydrogen bond N11-H···O19 1.98 Å | 16.7 |

**C=C(/C=C/c1ccc(C)cc1)c1ccco1**

| conformer | shape | ΔE (kJ/mol) |
| --- | --- | --- |
| 1 | C1-C2-C3-C4 161°; C3-C4-C5-C6 -14°; C1-C2-C12-C13 153° | 0.0 |
| 2 | C1-C2-C3-C4 37°; C3-C4-C5-C6 14°; C1-C2-C12-C13 -172° | 0.9 |
| 3 | C1-C2-C3-C4 -171°; C3-C4-C5-C6 11°; C1-C2-C12-C13 44° | 3.0 |
| 4 | C1-C2-C3-C4 -32°; C3-C4-C5-C6 179°; C1-C2-C12-C13 -19° | 7.2 |

**C=C(/C=C\c1ccc(C)cc1)c1ccco1**

| conformer | shape | ΔE (kJ/mol) |
| --- | --- | --- |
| 1 | C1-C2-C3-C4 133°; C3-C4-C5-C6 -30°; C1-C2-C12-C13 163° | 0.0 |
| 2 | C1-C2-C3-C4 -57°; C3-C4-C5-C6 -37°; C1-C2-C12-C13 173° | 1.1 |
| 3 | C1-C2-C3-C4 54°; C3-C4-C5-C6 37°; C1-C2-C12-C13 -175° | 1.2 |
| 4 | C1-C2-C3-C4 53°; C3-C4-C5-C6 38°; C1-C2-C12-C13 -173° | 1.3 |
| 5 | C1-C2-C3-C4 54°; C3-C4-C5-C6 -144°; C1-C2-C12-C13 -175° | 1.3 |